Proton affinities of N#Cc1csc(Cl)n1 (computed, gas phase, 298.15 K, ±0.5 kcal/mol)

ion formed: atom; proton affinity (kcal/mol)
- N#Cc1csc(Cl)[nH+]1: N; 197.7
- [NH+]#Cc1csc(Cl)n1: N; 187.8